# Computed bonds broken and formed (isolated molecules, 298.15 K, bond dissociation enthalpies in kcal/mol, ±0.5 kcal/mol)

C#CCC(C#C)=NC + hydrogen, [H][H] → acetylene, C#C + C#CCC=NC: ΔH -3.5 kcal/mol
  broken: C-C in C#CCC(C#C)=NC 124.0, H-H in hydrogen, [H][H] 104.1
  formed: C-H in acetylene, C#C 133.2, C-H in C#CCC=NC 98.4

COc1cc(CN)on1 + hydrogen, [H][H] → methanol, CO + NCc1ccno1: ΔH -9.3 kcal/mol
  broken: O-C in COc1cc(CN)on1 107.9, H-H in hydrogen, [H][H] 104.1
  formed: O-H in methanol, CO 104.7, C-H in NCc1ccno1 116.6